Bonds broken and formed, computed (isolated molecules, 298.15 K, bond dissociation enthalpies in kcal/mol, machine-learned potential, ±0.5 kcal/mol)

C#CC(N)C(=O)NCC#N + hydrogen, [H][H] -> C#CC(N)C(N)=O + acetonitrile, CC#N; broken N-C in C#CC(N)C(=O)NCC#N 86.9, H-H in hydrogen, [H][H] 104.1; formed N-H in C#CC(N)C(N)=O 113.7, C-H in acetonitrile, CC#N 96.3; ΔH 191.0 - 210.0 = -19.0 kcal/mol